## Conformers of C[SiH2]COc1ccccc1, calculated (isolated molecules, atoms numbered as in the SMILES, hydrogens last, ±0.4 kJ/mol)

| conformer | shape | energy above the lowest (kJ/mol) |
| --- | --- | --- |
| 1 | C1-Si2-C3-O4 59°; Si2-C3-O4-C5 -178°; C3-O4-C5-C6 0° | 0.0 |
| 2 | C1-Si2-C3-O4 -57°; Si2-C3-O4-C5 -180°; C3-O4-C5-C6 -180° | 0.0 |
| 3 | C1-Si2-C3-O4 -180°; Si2-C3-O4-C5 -180°; C3-O4-C5-C6 -180° | 2.6 |
| 4 | C1-Si2-C3-O4 44°; Si2-C3-O4-C5 77°; C3-O4-C5-C6 -174° | 6.2 |
| 5 | C1-Si2-C3-O4 -61°; Si2-C3-O4-C5 88°; C3-O4-C5-C6 -178° | 7.8 |